Computed conformers (gas phase, atoms numbered as in the SMILES, hydrogens last, from a machine-learned potential, ±0.1 kcal/mol):

**NCOC(=O)c1cccc(C=O)c1**

conformer  shape                                                                                       relative energy (kcal/mol)
1          H14-N1-C2-O3 -65°; N1-C2-O3-C4 72°; C2-O3-C4-O5 0°; O3-C4-C6-C7 -1°; C9-C10-C11-O12 -1°     0.00
2          H14-N1-C2-O3 -65°; N1-C2-O3-C4 72°; C2-O3-C4-O5 0°; O3-C4-C6-C7 -179°; C9-C10-C11-O12 0°    0.03
3          H14-N1-C2-O3 -62°; N1-C2-O3-C4 -180°; C2-O3-C4-O5 0°; O3-C4-C6-C7 0°; C9-C10-C11-O12 0°     1.57
4          H14-N1-C2-O3 -61°; N1-C2-O3-C4 180°; C2-O3-C4-O5 0°; O3-C4-C6-C7 179°; C9-C10-C11-O12 180°  1.65

**CS[C@@]1(S(N)(=O)=O)CCC[C@@H]1[C@@H](C)CNO**

conformer  shape                                                                                                                               relative energy (kcal/mol)
1          C1-S2-C3-S4 -79°; S2-C3-S4-N5 -46°; C3-S4-N5-H20 -69°; C10-C11-C12-C13 53°; C11-C12-C14-N15 169°; hydrogen bond N5-H···O16 2.04 Å   0.00
2          C1-S2-C3-S4 -73°; S2-C3-S4-N5 -33°; C3-S4-N5-H20 79°; C10-C11-C12-C13 52°; C11-C12-C14-N15 98°                                      4.13
3          C1-S2-C3-S4 -80°; S2-C3-S4-N5 -62°; C3-S4-N5-H20 85°; C10-C11-C12-C13 -50°; C11-C12-C14-N15 61°                                     4.77
4          C1-S2-C3-S4 -157°; S2-C3-S4-N5 -41°; C3-S4-N5-H20 124°; C10-C11-C12-C13 56°; C11-C12-C14-N15 166°; hydrogen bond N5-H···O16 2.03 Å  5.54
5          C1-S2-C3-S4 78°; S2-C3-S4-N5 50°; C3-S4-N5-H20 76°; C10-C11-C12-C13 -47°; C11-C12-C14-N15 176°                                      5.64

**CS[C@@]1(S(N)(=O)=O)CCC[C@@H]1[C@H](C)CNO**

conformer  shape                                                                                                                               relative energy (kcal/mol)
1          C1-S2-C3-S4 78°; S2-C3-S4-N5 50°; C3-S4-N5-H20 76°; C10-C11-C12-C13 73°; C11-C12-C14-N15 170°                                       0.00
2          C1-S2-C3-S4 80°; S2-C3-S4-N5 51°; C3-S4-N5-H20 -54°; C10-C11-C12-C13 -61°; C11-C12-C14-N15 -154°                                    0.12
3          C1-S2-C3-S4 62°; S2-C3-S4-N5 162°; C3-S4-N5-H20 -131°; C10-C11-C12-C13 76°; C11-C12-C14-N15 -172°; hydrogen bond N5-H···O16 2.06 Å  0.14
4          C1-S2-C3-S4 -95°; S2-C3-S4-N5 59°; C3-S4-N5-H20 129°; C10-C11-C12-C13 88°; C11-C12-C14-N15 -154°                                    0.60
5          C1-S2-C3-S4 -95°; S2-C3-S4-N5 56°; C3-S4-N5-H20 -102°; C10-C11-C12-C13 -63°; C11-C12-C14-N15 -53°                                   2.73

**CS[C@@]1(S(N)(=O)=O)CCC[C@H]1[C@H](C)CNO**

conformer  shape                                                                                                                                relative energy (kcal/mol)
1          C1-S2-C3-S4 -77°; S2-C3-S4-N5 -171°; C3-S4-N5-H20 -143°; C10-C11-C12-C13 16°; C11-C12-C14-N15 -67°; hydrogen bond O16-H···O7 1.87 Å  0.00
2          C1-S2-C3-S4 -75°; S2-C3-S4-N5 -48°; C3-S4-N5-H20 58°; C10-C11-C12-C13 25°; C11-C12-C14-N15 -68°; hydrogen bond N5-H···O16 1.90 Å     1.49
3          C1-S2-C3-S4 -81°; S2-C3-S4-N5 -56°; C3-S4-N5-H20 89°; C10-C11-C12-C13 56°; C11-C12-C14-N15 -170°                                     6.84
4          C1-S2-C3-S4 68°; S2-C3-S4-N5 55°; C3-S4-N5-H20 142°; C10-C11-C12-C13 45°; C11-C12-C14-N15 -72°                                       7.94
5          C1-S2-C3-S4 -92°; S2-C3-S4-N5 51°; C3-S4-N5-H20 137°; C10-C11-C12-C13 32°; C11-C12-C14-N15 -81°                                      7.94

**CC(C)N(C)c1ccc(N(C)[C@@H](O)C(F)F)o1**

conformer  shape                                                                                                relative energy (kcal/mol)
1          C1-C2-N4-C5 61°; C2-N4-C6-C7 135°; C8-C9-N10-C11 -3°; C9-N10-C12-O13 151°; N10-C12-O13-H34 -56°      0.00
2          C1-C2-N4-C5 61°; C2-N4-C6-C7 135°; C8-C9-N10-C11 139°; C9-N10-C12-O13 75°; N10-C12-O13-H34 -60°      0.72
3          C1-C2-N4-C5 -148°; C2-N4-C6-C7 136°; C8-C9-N10-C11 -106°; C9-N10-C12-O13 -60°; N10-C12-O13-H34 -41°  0.77
4          C1-C2-N4-C5 61°; C2-N4-C6-C7 135°; C8-C9-N10-C11 0°; C9-N10-C12-O13 168°; N10-C12-O13-H34 90°        1.11
5          C1-C2-N4-C5 80°; C2-N4-C6-C7 121°; C8-C9-N10-C11 -1°; C9-N10-C12-O13 -75°; N10-C12-O13-H34 45°       1.13

**C#C[C@@H](c1ccccc1)C1CCC1**

conformer  shape                                  relative energy (kcal/mol)
1          C2-C3-C4-C5 -141°; C2-C3-C10-C11 171°  0.00
2          C2-C3-C4-C5 35°; C2-C3-C10-C11 -67°    0.69
3          C2-C3-C4-C5 49°; C2-C3-C10-C11 166°    0.85
4          C2-C3-C4-C5 -158°; C2-C3-C10-C11 50°   1.26
5          C2-C3-C4-C5 36°; C2-C3-C10-C11 -174°   1.57